Deprotonation enthalpies (computed, isolated molecules, 298.15 K, from a machine-learned potential, ±0.02 eV):

CC(=O)NC1CC(CN)OC1=O:

ion formed: atom, deprotonation enthalpy (eV)
CC(=O)[N-]C1CC(CN)OC1=O: N, 15.168
CC(=O)N[C-]1CC(CN)OC1=O: C, 15.502
[CH2-]C(=O)NC1CC(CN)OC1=O: C, 15.964
CC(=O)NC1CC(C[NH-])OC1=O: N, 16.543

Cc1cncc(O)c1:

Cc1cncc([O-])c1: O, 14.921

NC(=O)COCc1ccccc1:

[NH-]C(=O)COCc1ccccc1: N, 15.417
NC(=O)[CH-]OCc1ccccc1: C, 16.193

C=CC(CO)SC=CC(=C)C:

C=CC(C[O-])SC=CC(=C)C: O, 15.702

COCOC(=O)NCF:

COCOC(=O)[N-]CF: N, 15.198

CCc1cc(CN)cc(SC)c1:

CCc1cc(C[NH-])cc(SC)c1: N, 16.822

C#CC(O)CC:

C#CC([O-])CC: O, 15.969
[C-]#CC(O)CC: C, 16.095

C#CC1CCOC(C#C)C1C(F)F:

[C-]#CC1OCCC(C#C)C1C(F)F: C, 15.917
[C-]#CC1CCOC(C#C)C1C(F)F: C, 15.992